Electron affinities of radicals (computed, isolated molecules, 298.15 K, from a machine-learned potential, ±3 kJ/mol)

radical: anion, electron affinity (kJ/mol)
- CCC([N]C(=O)c1ccccc1)C(F)(F)F: CCC([N-]C(=O)c1ccccc1)C(F)(F)F, 330